**Deprotonation enthalpies, computed (isolated molecules, 298.15 K, ±0.6 kcal/mol)**

CC(C)(C)C1CCN(C(C)(C)C)C(=O)C1

ion formed: atom, deprotonation enthalpy (kcal/mol)
CC(C)(C)C1[CH-]C(=O)N(C(C)(C)C)CC1: C, 371.9

CC(=O)Oc1ccnc(C(F)(F)F)c1

[CH2-]C(=O)Oc1ccnc(C(F)(F)F)c1: C, 348.4